Conformers of CC(C)(C)[C@@H]1CCC[C@@H]2OC[C@H]2C1 (computed, gas phase, atoms numbered as in the SMILES, hydrogens last, ±0.1 kcal/mol)

conformer,shape,relative energy (kcal/mol)
1,C1-C2-C5-C6 -66°,0.00
2,C1-C2-C5-C6 -35°,5.21
3,C1-C2-C5-C6 -166°,7.16